# Conformers (calculated, gas phase, atoms numbered as in the SMILES, hydrogens last, from a machine-learned potential, ±0.4 kJ/mol)

## C(=N/OC[C@H]1CCCCSC1)/c1ccnnc1

| conformer | shape | energy above the lowest (kJ/mol) |
| --- | --- | --- |
| 1 | C1-N2-O3-C4 176°; N2-O3-C4-C5 -73°; O3-C4-C5-C6 177°; N2-C1-C12-C13 -1° | 0.00 |
| 2 | C1-N2-O3-C4 175°; N2-O3-C4-C5 -74°; O3-C4-C5-C6 -179°; N2-C1-C12-C13 1° | 0.20 |
| 3 | C1-N2-O3-C4 -179°; N2-O3-C4-C5 -176°; O3-C4-C5-C6 66°; N2-C1-C12-C13 1° | 1.27 |
| 4 | C1-N2-O3-C4 180°; N2-O3-C4-C5 178°; O3-C4-C5-C6 -62°; N2-C1-C12-C13 0° | 2.31 |
| 5 | C1-N2-O3-C4 -179°; N2-O3-C4-C5 -176°; O3-C4-C5-C6 65°; N2-C1-C12-C13 1° | 2.76 |

## C(=N\OCCCc1ncno1)/c1nc[nH]n1

| conformer | shape | energy above the lowest (kJ/mol) |
| --- | --- | --- |
| 1 | C1-N2-O3-C4 -178°; N2-O3-C4-C5 70°; O3-C4-C5-C6 56°; C4-C5-C6-C7 67°; C5-C6-C7-N8 14° | 0.00 |
| 2 | C1-N2-O3-C4 -180°; N2-O3-C4-C5 -70°; O3-C4-C5-C6 -57°; C4-C5-C6-C7 -69°; C5-C6-C7-N8 -10° | 0.03 |
| 3 | C1-N2-O3-C4 174°; N2-O3-C4-C5 -74°; O3-C4-C5-C6 -66°; C4-C5-C6-C7 62°; C5-C6-C7-N8 -124° | 1.44 |
| 4 | C1-N2-O3-C4 178°; N2-O3-C4-C5 -71°; O3-C4-C5-C6 -59°; C4-C5-C6-C7 -179°; C5-C6-C7-N8 96° | 3.15 |
| 5 | C1-N2-O3-C4 -177°; N2-O3-C4-C5 70°; O3-C4-C5-C6 57°; C4-C5-C6-C7 178°; C5-C6-C7-N8 107° | 3.39 |

## C(=N/OCCO[C@H]1CC[C@H]2SCO[C@H]2C1)/n1cnnn1

| conformer | shape | energy above the lowest (kJ/mol) |
| --- | --- | --- |
| 1 | C1-N2-O3-C4 169°; N2-O3-C4-C5 171°; O3-C4-C5-O6 59°; C4-C5-O6-C7 160°; C5-O6-C7-C8 63°; O6 on C7 axial; S11 on C10 equatorial; O13 on C14 axial | 0.00 |
| 2 | C1-N2-O3-C4 -166°; N2-O3-C4-C5 59°; O3-C4-C5-O6 49°; C4-C5-O6-C7 69°; C5-O6-C7-C8 135°; O6 on C7 axial; S11 on C10 equatorial; O13 on C14 axial | 10.67 |
| 3 | C1-N2-O3-C4 -169°; N2-O3-C4-C5 -173°; O3-C4-C5-O6 -60°; C4-C5-O6-C7 174°; C5-O6-C7-C8 73°; O6 on C7 equatorial; S11 on C10 axial; O13 on C14 equatorial | 13.34 |
| 4 | C1-N2-O3-C4 179°; N2-O3-C4-C5 -75°; O3-C4-C5-O6 -175°; C4-C5-O6-C7 -180°; C5-O6-C7-C8 78°; O6 on C7 equatorial; S11 on C10 axial; O13 on C14 equatorial | 18.11 |
| 5 | C1-N2-O3-C4 -176°; N2-O3-C4-C5 172°; O3-C4-C5-O6 -76°; C4-C5-O6-C7 88°; C5-O6-C7-C8 77°; O6 on C7 equatorial; S11 on C10 axial; O13 on C14 equatorial | 18.28 |